**Conformers (calculated, gas phase, atoms numbered as in the SMILES, hydrogens last, ±0.4 kJ/mol)**

**CC(=O)N[C@@H]1CCC[C@H](C(C)(C)C)N1**

conformer	shape	ΔE (kJ/mol)
1	C1-C2-N4-C5 -175°; C2-N4-C5-C6 -172°; C8-C9-C10-C11 -179°; N4 on C5 equatorial; C10 on C9 equatorial	0.00
2	C1-C2-N4-C5 174°; C2-N4-C5-C6 -89°; C8-C9-C10-C11 63°; N4 on C5 equatorial; C10 on C9 equatorial	4.59
3	C1-C2-N4-C5 -169°; C2-N4-C5-C6 -74°; C8-C9-C10-C11 -69°; N4 on C5 equatorial; C10 on C9 equatorial	12.04
4	C1-C2-N4-C5 13°; C2-N4-C5-C6 -150°; C8-C9-C10-C11 -179°; N4 on C5 equatorial; C10 on C9 equatorial	13.20
5	C1-C2-N4-C5 -13°; C2-N4-C5-C6 -93°; C8-C9-C10-C11 -59°; N4 on C5 equatorial; C10 on C9 equatorial	14.53

**CC(=O)N[C@@H]1CCC[C@@H](C(F)(F)F)N1**

conformer	shape	ΔE (kJ/mol)
1	C1-C2-N4-C5 175°; C2-N4-C5-C6 -171°; C8-C9-C10-F11 56°; N4 on C5 axial; C10 on C9 equatorial	0.00
2	C1-C2-N4-C5 -177°; C2-N4-C5-C6 -83°; C8-C9-C10-F11 -64°; N4 on C5 axial; C10 on C9 equatorial	12.21
3	C1-C2-N4-C5 5°; C2-N4-C5-C6 -154°; C8-C9-C10-F11 56°; N4 on C5 axial; C10 on C9 equatorial	17.43
4	C1-C2-N4-C5 174°; C2-N4-C5-C6 70°; C8-C9-C10-F11 66°; N4 on C5 equatorial; C10 on C9 axial; hydrogen bond N14-H···O3 2.17 Å	17.80
5	C1-C2-N4-C5 -11°; C2-N4-C5-C6 -98°; C8-C9-C10-F11 60°; N4 on C5 equatorial; C10 on C9 axial	18.37

**CC(=O)N[C@@H]1CCC[C@H](C(F)(F)F)N1**

conformer	shape	ΔE (kJ/mol)
1	C1-C2-N4-C5 -177°; C2-N4-C5-C6 -168°; C8-C9-C10-F11 -56°; N4 on C5 equatorial; C10 on C9 equatorial	0.00
2	C1-C2-N4-C5 174°; C2-N4-C5-C6 -86°; C8-C9-C10-F11 64°; N4 on C5 equatorial; C10 on C9 equatorial	3.25
3	C1-C2-N4-C5 -170°; C2-N4-C5-C6 -72°; C8-C9-C10-F11 173°; N4 on C5 equatorial; C10 on C9 equatorial	12.29
4	C1-C2-N4-C5 -13°; C2-N4-C5-C6 -93°; C8-C9-C10-F11 -177°; N4 on C5 equatorial; C10 on C9 equatorial	15.77
5	C1-C2-N4-C5 -171°; C2-N4-C5-C6 -148°; C8-C9-C10-F11 173°; N4 on C5 equatorial; C10 on C9 equatorial	17.50

**CC(=O)N[C@@H]1CCC[C@@H](C(N)=O)N1**

conformer	shape	ΔE (kJ/mol)
1	C1-C2-N4-C5 -177°; C2-N4-C5-C6 -169°; C8-C9-C10-N11 145°; C9-C10-N11-H26 -17°; N4 on C5 equatorial; C10 on C9 axial; hydrogen bond N11-H···O3 2.12 Å	0.00
2	C1-C2-N4-C5 176°; C2-N4-C5-C6 -79°; C8-C9-C10-N11 -40°; C9-C10-N11-H26 -175°; N4 on C5 equatorial; C10 on C9 axial	20.33
3	C1-C2-N4-C5 -171°; C2-N4-C5-C6 -74°; C8-C9-C10-N11 149°; C9-C10-N11-H26 174°; N4 on C5 axial; C10 on C9 equatorial	21.11
4	C1-C2-N4-C5 -173°; C2-N4-C5-C6 -73°; C8-C9-C10-N11 148°; C9-C10-N11-H26 174°; N4 on C5 axial; C10 on C9 equatorial	21.13
5	C1-C2-N4-C5 -168°; C2-N4-C5-C6 -72°; C8-C9-C10-N11 -91°; C9-C10-N11-H26 178°; N4 on C5 axial; C10 on C9 equatorial	23.66